Geometry and vibrations (calculated, gas phase, Å, at the energy minimum)

c1cc(O[C@@H]2CCCC[C@@H]3[C@H]4SCCC[C@H]4[C@@H]32)ncn1, C16H22N2OS

Vibrational wavenumbers, cm⁻¹: 26, 41, 53, 90, 98, 117, 148, 181, 206, 211, 230, 248, 285, 301, 340, 343, 358, 387, 387, 428, 441, 512, 555, 568, 581, 617, 638, 678, 688, 696, 730, 774, 790, 821, 831, 849, 855, 880, 890, 900, 936, 939, 967, 978, 982, 998, 1002, 1002, 1019, 1024, 1024, 1052, 1067, 1080, 1090, 1105, 1122, 1139, 1145, 1175, 1190, 1196, 1207, 1217, 1228, 1240, 1242, 1254, 1261, 1284, 1285, 1304, 1310, 1316, 1329, 1340, 1343, 1352, 1359, 1377, 1380, 1385, 1390, 1396, 1402, 1412, 1424, 1431, 1470, 1485, 1492, 1493, 1496, 1509, 1510, 1516, 1608, 1632, 3011, 3023, 3028, 3029, 3033, 3035, 3043, 3052, 3054, 3063, 3065, 3068, 3070, 3075, 3077, 3082, 3093, 3099, 3103, 3183, 3188, 3224
Zero-point energy: 227.8 kcal/mol
Entropy at 298.15 K (vibrations below 60 cm^-1 counted as 60): 551.4 J/(mol K)
Rotational constants (GHz): 0.397, 0.277, 0.193

42
C16H22N2OS
C -0.712 -3.313 1.226
S -1.497 -0.355 -3.038
H -0.906 -4.368 1.425
H -1.191 1.678 -4.144
H 1.157 -3.613 2.246
H 2.020 3.113 1.622
C 1.092 -1.535 1.772
N -1.122 1.936 1.703
C 0.138 -0.436 1.346
H 0.254 0.685 -4.328
C 0.943 3.130 1.680
H -2.010 -1.802 -0.756
H 1.661 -1.167 2.625
C -1.708 3.135 1.824
H -1.644 -2.788 1.452
C -0.920 -1.763 -0.750
N -1.122 4.320 1.877
H -0.591 2.081 -1.743
C -0.387 -3.100 -0.254
C 0.221 4.294 1.804
H 1.700 1.441 -0.967
C -0.333 -0.481 -0.096
C -0.279 -1.294 -2.083
H -0.026 -2.722 3.174
H 1.817 -1.717 0.977
H -2.789 3.124 1.881
H 1.547 -1.059 -0.994
C 0.695 -0.424 -1.247
H -0.723 -0.404 2.016
C 0.394 -2.837 2.172
C 1.224 0.896 -1.784
C 0.200 1.943 1.632
H -0.844 -3.884 -0.861
H 0.691 -3.178 -0.417
H 0.653 2.674 -2.837
H -1.062 0.318 -0.232
C 0.173 1.769 -2.459
H 0.168 -2.068 -2.706
O 0.882 0.802 1.520
C -0.492 1.034 -3.611
H 2.009 0.680 -2.516
H 0.721 5.252 1.847

c1cc(O[C@@H]2CNC[C@H]3NCNC[C@@H]32)cs1, C11H17N3OS

Vibrational wavenumbers, cm⁻¹: 11, 46, 54, 66, 132, 160, 215, 248, 286, 324, 351, 369, 396, 428, 453, 463, 492, 527, 558, 578, 620, 636, 659, 671, 731, 765, 767, 803, 832, 852, 879, 884, 891, 896, 926, 962, 970, 995, 1006, 1042, 1050, 1074, 1090, 1103, 1128, 1138, 1153, 1166, 1182, 1185, 1205, 1225, 1246, 1268, 1301, 1307, 1315, 1333, 1344, 1356, 1368, 1376, 1395, 1397, 1409, 1427, 1445, 1463, 1481, 1483, 1484, 1498, 1500, 1506, 1515, 1592, 2954, 2976, 3018, 3024, 3042, 3045, 3047, 3074, 3097, 3098, 3114, 3228, 3256, 3266, 3478, 3501, 3550
Zero-point energy: 177.6 kcal/mol
Entropy at 298.15 K (vibrations below 60 cm^-1 counted as 60): 493.6 J/(mol K)
Rotational constants (GHz): 1.023, 0.255, 0.224

33
C11H17N3OS
N -0.585 -0.460 2.465
H 0.316 1.410 2.478
C -0.620 -1.638 0.310
H -2.083 -0.091 0.481
H 4.577 3.340 -1.523
C 1.774 1.896 -0.384
H 0.349 -1.760 -0.183
H -2.349 -2.697 0.326
C 1.669 2.998 0.423
H -0.667 1.804 0.380
S 2.977 4.078 0.159
C 3.665 3.056 -1.028
H -0.814 -2.705 -2.145
H -0.481 -0.249 -2.105
N -1.473 -2.714 -0.187
H -3.215 -1.147 -1.638
C 2.927 1.928 -1.221
H -2.449 -3.334 -1.915
C -0.177 0.826 0.427
C 0.308 0.515 1.859
H 0.913 3.235 1.150
H -0.397 -0.532 3.455
C -0.442 -1.768 1.831
H 0.530 -2.231 2.045
H 3.168 1.144 -1.921
C -1.754 -2.554 -1.609
H 1.344 0.154 1.781
N -2.283 -1.264 -2.021
C -1.144 -0.248 -0.057
C -1.422 -0.179 -1.558
H -1.877 0.777 -1.823
O 0.930 0.840 -0.478
H -1.214 -2.429 2.226

c1cc(O[C@@H]2CS[C@@H]3CC[C@@H]23)ncn1, C10H12N2OS

Vibrational wavenumbers, cm⁻¹: 38, 53, 62, 134, 180, 217, 255, 267, 288, 382, 387, 473, 490, 541, 565, 575, 653, 682, 721, 750, 789, 801, 850, 868, 873, 908, 942, 982, 996, 1002, 1016, 1019, 1033, 1054, 1080, 1087, 1116, 1153, 1174, 1189, 1201, 1223, 1230, 1247, 1256, 1261, 1298, 1310, 1334, 1337, 1346, 1373, 1424, 1438, 1489, 1492, 1505, 1510, 1611, 1634, 3025, 3039, 3080, 3082, 3084, 3090, 3142, 3144, 3155, 3185, 3188, 3228
Zero-point energy: 132.4 kcal/mol
Entropy at 298.15 K (vibrations below 60 cm^-1 counted as 60): 452.1 J/(mol K)
Rotational constants (GHz): 1.475, 0.354, 0.300

26
C10H12N2OS
O -0.077 1.502 0.473
C 0.860 1.031 1.304
H -2.623 -2.305 -1.313
H -0.716 -2.462 0.348
C 1.008 1.675 2.537
H -1.869 -0.345 -0.190
H 0.389 2.517 2.803
C -0.934 -0.492 -0.740
C 1.980 1.172 3.369
H -1.453 -3.019 -2.458
N 1.605 -0.003 0.949
C -1.624 -2.225 -1.737
H 0.756 0.738 -1.254
C -1.296 -0.781 -2.176
H 3.129 -1.243 1.555
H -1.824 2.276 -0.957
C -0.558 -1.986 -0.616
C -0.223 0.830 -0.787
H -0.620 2.421 -2.245
N 2.756 0.122 3.039
H 2.159 1.613 4.341
C 2.519 -0.398 1.847
H 0.450 -2.187 -0.971
C -1.177 1.719 -1.631
H -0.379 -0.832 -2.768
S -2.239 0.659 -2.722

c1cc(O[C@@H]2CS[C@@H]3CC[C@H]23)ncn1, C10H12N2OS

Vibrational wavenumbers, cm⁻¹: 40, 41, 58, 90, 161, 220, 263, 278, 311, 350, 387, 464, 554, 568, 586, 637, 663, 684, 726, 773, 779, 789, 850, 861, 893, 925, 938, 968, 982, 985, 1003, 1017, 1019, 1036, 1057, 1081, 1093, 1141, 1168, 1189, 1197, 1236, 1239, 1252, 1255, 1262, 1273, 1293, 1331, 1334, 1351, 1367, 1375, 1426, 1479, 1491, 1509, 1510, 1611, 1633, 3066, 3068, 3076, 3091, 3108, 3120, 3124, 3134, 3140, 3185, 3190, 3226
Zero-point energy: 132.4 kcal/mol
Entropy at 298.15 K (vibrations below 60 cm^-1 counted as 60): 454.3 J/(mol K)
Rotational constants (GHz): 1.622, 0.330, 0.317

26
C10H12N2OS
C -0.673 -0.870 0.043
C -1.095 2.699 1.839
H -1.860 3.356 1.447
C -0.262 -0.200 -1.256
N -0.394 3.149 2.866
H 1.787 -0.985 -0.993
H -1.426 -0.760 -3.124
H -1.073 -2.938 0.592
C 0.771 1.062 2.785
H 1.521 0.385 3.161
H -0.654 0.811 -1.320
H -1.709 -0.626 0.278
H 0.876 -0.312 -3.833
H 1.295 -1.931 -3.239
C -0.639 -1.105 -2.458
O 0.162 -0.493 1.151
H 0.549 -2.642 -0.055
H 1.130 2.654 4.170
S -1.149 -2.717 -1.790
C 0.810 -0.992 -2.984
C 1.229 -0.323 -1.653
C -0.039 0.711 1.699
C -0.503 -2.369 -0.138
C 0.546 2.304 3.330
N -0.970 1.517 1.219
H 1.769 0.616 -1.736

c1cc(O[C@@H]2CS[C@H]3CC[C@H]32)ncn1, C10H12N2OS

Vibrational wavenumbers, cm⁻¹: 42, 46, 60, 99, 157, 219, 240, 304, 323, 359, 387, 490, 534, 563, 617, 652, 676, 688, 705, 762, 790, 801, 850, 864, 890, 903, 954, 962, 980, 982, 1001, 1006, 1019, 1025, 1049, 1079, 1080, 1130, 1162, 1188, 1192, 1232, 1245, 1251, 1255, 1267, 1277, 1292, 1316, 1335, 1338, 1351, 1387, 1427, 1477, 1487, 1505, 1510, 1611, 1634, 3065, 3068, 3074, 3089, 3100, 3114, 3126, 3139, 3145, 3186, 3189, 3229
Zero-point energy: 132.3 kcal/mol
Entropy at 298.15 K (vibrations below 60 cm^-1 counted as 60): 452.7 J/(mol K)
Rotational constants (GHz): 1.741, 0.324, 0.318

26
C10H12N2OS
H -2.273 -1.213 3.462
O -0.159 0.184 -0.961
C 0.929 0.289 -1.731
H -1.819 1.673 2.869
S -0.801 -2.198 1.094
H -2.892 -1.173 0.573
C -2.452 -0.484 2.677
N 3.100 0.518 -3.364
H -0.227 -0.030 -3.530
C -1.458 0.695 2.563
C -1.367 0.451 1.038
C 1.880 0.285 -3.884
C 0.749 0.159 -3.113
H 1.371 -1.423 0.405
H -0.516 0.497 3.071
H 1.828 0.198 -4.961
H 0.674 1.116 0.688
C 3.139 0.619 -2.047
H 4.107 0.804 -1.600
C 0.580 -1.020 1.030
H -1.949 1.159 0.450
C 0.017 0.276 0.463
H 0.986 -0.841 2.025
H -3.486 -0.144 2.729
C -2.075 -0.917 1.242
N 2.114 0.516 -1.188

c1cc(OC[C@@H]2CC[C@H]3CCCC[C@@H]3C2)ncn1, C15H22N2O

Vibrational wavenumbers, cm⁻¹: 24, 39, 49, 93, 128, 136, 178, 210, 222, 231, 252, 322, 342, 342, 388, 405, 416, 427, 470, 492, 503, 539, 562, 589, 650, 686, 769, 789, 818, 849, 852, 855, 871, 883, 901, 921, 938, 958, 982, 982, 1001, 1016, 1017, 1019, 1051, 1066, 1070, 1080, 1080, 1104, 1106, 1127, 1156, 1171, 1178, 1189, 1191, 1222, 1239, 1255, 1270, 1280, 1285, 1299, 1309, 1316, 1326, 1336, 1342, 1352, 1358, 1372, 1380, 1383, 1389, 1390, 1398, 1403, 1407, 1418, 1434, 1483, 1488, 1490, 1493, 1496, 1501, 1506, 1507, 1521, 1610, 1635, 2964, 2975, 2995, 3006, 3007, 3008, 3012, 3016, 3018, 3020, 3045, 3059, 3061, 3063, 3067, 3072, 3074, 3077, 3098, 3183, 3187, 3226
Zero-point energy: 222.7 kcal/mol
Entropy at 298.15 K (vibrations below 60 cm^-1 counted as 60): 521.4 J/(mol K)
Rotational constants (GHz): 1.235, 0.154, 0.142

40
C15H22N2O
C -1.241 -1.446 -0.868
N -4.343 3.505 3.593
H -2.224 -1.511 -1.341
C 1.231 -1.816 -1.208
H 4.468 -2.513 -2.246
H 1.258 -2.448 -0.308
H 4.958 -0.674 -0.627
H -1.267 -2.102 0.009
N -3.642 1.610 2.317
H 0.459 -0.508 1.112
O -1.836 1.785 0.900
C 1.503 -0.379 -0.760
H -1.673 4.249 1.666
C -0.158 -1.929 -1.824
H 0.613 1.133 0.499
H -3.049 0.295 0.140
C -2.053 0.404 0.570
H 3.078 0.785 0.137
C -0.977 -0.014 -0.405
H 2.118 -3.341 -2.445
C -2.472 3.680 2.114
H -1.034 0.647 -1.277
H -0.186 -1.325 -2.738
C 2.894 -0.253 -0.147
H 4.002 -0.099 -1.982
C 3.705 -2.180 -1.540
H -0.351 -2.961 -2.123
C -3.346 4.214 3.031
C 3.978 -0.746 -1.099
C 2.318 -2.305 -2.159
H -3.260 5.247 3.340
H 3.769 -2.841 -0.670
H 1.469 0.254 -1.658
H 2.275 -1.710 -3.078
C -2.671 2.333 1.785
H -5.220 1.652 3.634
C -4.427 2.246 3.199
C 0.419 0.101 0.200
H -2.013 -0.193 1.482
H 2.925 -0.844 0.775